Computed conformers (isolated molecules, atoms numbered as in the SMILES, hydrogens last, from a machine-learned potential, ±0.004 eV):

C=C(C)c1ccc([N+](=O)[O-])o1:

| conformer | shape | relative energy (eV) |
| --- | --- | --- |
| 1 | C1-C2-C4-C5 180°; C6-C7-N8-O9 0° | 0.000 |
| 2 | C1-C2-C4-C5 0°; C6-C7-N8-O9 0° | 0.053 |

18
C=C(C)c1ccc([N+](=O)[O-])o1 conformer 1, 0.000 eV
C -1.97 -1.29 0.67
C -0.65 -1.10 0.86
C 0.15 -1.89 1.85
C 0.08 -0.09 0.11
C 1.39 0.28 0.13
C 1.54 1.33 -0.83
C 0.29 1.49 -1.34
N -0.18 2.39 -2.34
O 0.66 3.15 -2.82
O -1.36 2.35 -2.64
O -0.61 0.65 -0.80
H -2.52 -0.70 -0.04
H -2.50 -2.04 1.24
H 0.95 -2.44 1.34
H -0.48 -2.61 2.37
H 0.62 -1.24 2.59
H 2.16 -0.14 0.75
H 2.42 1.88 -1.10

18
C=C(C)c1ccc([N+](=O)[O-])o1 conformer 2, 0.053 eV
C 1.44 0.67 2.18
C 0.53 0.85 1.22
C -0.27 2.11 1.09
C 0.29 -0.19 0.23
C 0.81 -1.44 0.01
C 0.15 -1.96 -1.14
C -0.71 -0.99 -1.52
N -1.64 -0.94 -2.60
O -1.68 -1.94 -3.31
O -2.32 0.07 -2.74
O -0.65 0.09 -0.72
H 2.01 -0.24 2.26
H 1.62 1.44 2.92
H -0.10 2.59 0.12
H -1.34 1.90 1.15
H -0.00 2.81 1.87
H 1.57 -1.92 0.59
H 0.28 -2.91 -1.62

CN(C)c1[nH]ncc1C(=O)c1c(Br)cccc1Cc1nnno1:

| conformer | shape | relative energy (eV) |
| --- | --- | --- |
| 1 | C1-N2-C4-N5 7°; C7-C8-C9-O10 -174°; C8-C9-C11-C12 77°; C16-C17-C18-C19 -120°; C17-C18-C19-N20 51° | 0.000 |
| 2 | C1-N2-C4-N5 112°; C7-C8-C9-O10 -175°; C8-C9-C11-C12 77°; C16-C17-C18-C19 -114°; C17-C18-C19-N20 -131° | 0.041 |
| 3 | C1-N2-C4-N5 137°; C7-C8-C9-O10 170°; C8-C9-C11-C12 -77°; C16-C17-C18-C19 -103°; C17-C18-C19-N20 -150° | 0.071 |
| 4 | C1-N2-C4-N5 -11°; C7-C8-C9-O10 -7°; C8-C9-C11-C12 109°; C16-C17-C18-C19 -73°; C17-C18-C19-N20 -131° | 0.097 |
| 5 | C1-N2-C4-N5 16°; C7-C8-C9-O10 17°; C8-C9-C11-C12 65°; C16-C17-C18-C19 -40°; C17-C18-C19-N20 -84° | 0.150 |

N#CCCC(=O)/C=C\CO:

| conformer | shape | relative energy (eV) |
| --- | --- | --- |
| 1 | C2-C3-C4-C5 -178°; C3-C4-C5-O6 1°; C4-C5-C7-C8 165°; C7-C8-C9-O10 68°; C8-C9-O10-H19 -72°; hydrogen bond O10-H···O6 1.98 Å | 0.000 |
| 2 | C2-C3-C4-C5 180°; C3-C4-C5-O6 0°; C4-C5-C7-C8 -179°; C7-C8-C9-O10 179°; C8-C9-O10-H19 -180° | 0.021 |
| 3 | C2-C3-C4-C5 71°; C3-C4-C5-O6 12°; C4-C5-C7-C8 163°; C7-C8-C9-O10 70°; C8-C9-O10-H19 -73°; hydrogen bond O10-H···O6 1.99 Å | 0.025 |

19
N#CCCC(=O)/C=C\CO conformer 1, 0.000 eV
N -3.59 -0.35 3.41
C -2.73 -0.62 2.69
C -1.64 -0.93 1.77
C -1.25 0.31 0.96
C -0.15 0.00 -0.03
O 0.31 -1.12 -0.13
C 0.32 1.15 -0.84
C 1.45 1.16 -1.55
C 2.43 0.01 -1.69
O 1.90 -1.07 -2.42
H -1.94 -1.73 1.11
H -0.78 -1.29 2.34
H -2.11 0.70 0.41
H -0.92 1.12 1.62
H -0.30 2.04 -0.80
H 1.69 2.07 -2.09
H 3.31 0.35 -2.23
H 2.75 -0.30 -0.69
H 1.25 -1.48 -1.84

19
N#CCCC(=O)/C=C\CO conformer 2, 0.021 eV
N 4.62 2.02 0.99
C 3.58 1.53 1.11
C 2.27 0.90 1.24
C 1.59 0.74 -0.11
C 0.23 0.09 0.02
O -0.21 -0.24 1.10
C -0.51 -0.12 -1.24
C -1.73 -0.66 -1.28
C -2.54 -1.15 -0.12
O -3.76 -1.63 -0.65
H 1.65 1.51 1.90
H 2.38 -0.07 1.72
H 2.21 0.14 -0.79
H 1.47 1.71 -0.60
H -0.04 0.20 -2.16
H -2.22 -0.78 -2.24
H -2.70 -0.33 0.59
H -1.99 -1.93 0.42
H -4.30 -1.94 0.08

19
N#CCCC(=O)/C=C\CO conformer 3, 0.025 eV
N -2.84 0.55 -2.33
C -2.03 1.25 -1.90
C -1.02 2.13 -1.31
C -0.65 1.69 0.10
C 0.16 0.40 0.10
O 0.63 -0.04 -0.93
C 0.34 -0.24 1.42
C 0.73 -1.51 1.59
C 1.08 -2.48 0.49
O 2.29 -2.15 -0.16
H -1.43 3.14 -1.29
H -0.14 2.13 -1.95
H -0.03 2.45 0.58
H -1.53 1.56 0.72
H 0.10 0.37 2.28
H 0.80 -1.87 2.61
H 1.22 -3.47 0.92
H 0.25 -2.53 -0.22
H 2.08 -1.37 -0.69

CCC(=O)/N=C/c1ccc(C#N)cc1:

| conformer | shape | relative energy (eV) |
| --- | --- | --- |
| 1 | C1-C2-C3-O4 9°; C2-C3-N5-C6 140°; N5-C6-C7-C8 0° | 0.000 |
| 2 | C1-C2-C3-O4 0°; C2-C3-N5-C6 -180°; N5-C6-C7-C8 180° | 0.033 |
| 3 | C1-C2-C3-O4 -125°; C2-C3-N5-C6 -139°; N5-C6-C7-C8 -180° | 0.035 |
| 4 | C1-C2-C3-O4 -113°; C2-C3-N5-C6 -180°; N5-C6-C7-C8 -1° | 0.076 |